Reaction energies (computed, gas phase, 298.15 K, ±3 kJ/mol)

reaction	type	heat of reaction (kJ/mol)	Gibbs energy of reaction (kJ/mol)
Cc1ncccc1N + O[N+](=O)[O-] → Cc1ncc([N+](=O)[O-])cc1N + O	nitration of the aromatic ring with nitric acid	-124	-119